Computed proton affinities (gas phase, 298.15 K, machine-learned potential, ±0.5 kcal/mol)

NC(F)C(=O)OCC=O

| ion formed | atom | proton affinity (kcal/mol) |
| --- | --- | --- |
| [NH3+]C(F)C(=O)OCC=O | N | 206.5 |
| NC(F)C(=[OH+])OCC=O | O | 195.7 |

NC(F)C(=O)OCCO

| ion formed | atom | proton affinity (kcal/mol) |
| --- | --- | --- |
| [NH3+]C(F)C(=O)OCCO | N | 206.6 |
| NC(F)C(=[OH+])OCCO | O | 202.2 |

NC(F)C(=O)OCS

| ion formed | atom | proton affinity (kcal/mol) |
| --- | --- | --- |
| [NH3+]C(F)C(=O)OCS | N | 201.2 |
| NC(F)C(=[OH+])OCS | O | 195.0 |
| NC(F)C(=O)OC[SH2+] | S | 183.1 |

NC(N)C(=O)OCCO

| ion formed | atom | proton affinity (kcal/mol) |
| --- | --- | --- |
| NC([NH3+])C(=O)OCCO | N | 225.2 |
| NC(N)C(=[OH+])OCCO | O | 211.8 |

NC(N)C(=O)OCF

| ion formed | atom | proton affinity (kcal/mol) |
| --- | --- | --- |
| NC([NH3+])C(=O)OCF | N | 215.7 |

NC(O)C(=O)OCBr

| ion formed | atom | proton affinity (kcal/mol) |
| --- | --- | --- |
| [NH3+]C(O)C(=O)OCBr | N | 208.4 |
| NC(O)C(=[OH+])OCBr | O | 197.4 |

NC(O)C(=O)OCCl

| ion formed | atom | proton affinity (kcal/mol) |
| --- | --- | --- |
| [NH3+]C(O)C(=O)OCCl | N | 208.5 |
| NC(O)C(=[OH+])OCCl | O | 196.7 |

NC(O)C(=O)OCS

| ion formed | atom | proton affinity (kcal/mol) |
| --- | --- | --- |
| [NH3+]C(O)C(=O)OCS | N | 210.8 |
| NC(O)C(=[OH+])OCS | O | 200.8 |
| NC(O)C(=O)OC[SH2+] | S | 185.6 |